Calculated bond dissociation enthalpy by substituent (isolated molecules, 298.15 K, ±0.02 eV):

substituent     molecule                        product                               bond dissociation enthalpy (eV)
bromo           COC(CBr)OC                      C[O] + CO[CH]CBr                      3.610
chloro          COC(CCl)OC                      C[O] + CO[CH]CCl                      3.712
methylsulfonyl  COC(CS(C)(=O)=O)OC              C[O] + CO[CH]CS(C)(=O)=O              3.747
methylthio      COC(CSC)OC                      C[O] + CO[CH]CSC                      3.769
dimethylamino   COC(CN(C)C)OC                   C[O] + CO[CH]CN(C)C                   3.790
methoxy         COCC(OC)OC                      CO[CH]COC + C[O]                      3.812
silyl           COC(C[SiH3])OC                  C[O] + CO[CH]C[SiH3]                  3.824
cyanomethyl     COC(CCC#N)OC                    C[O] + CO[CH]CCC#N                    3.827
aminomethyl     COC(CCN)OC                      C[O] + CO[CH]CCN                      3.837
fluoromethyl    COC(CCF)OC                      C[O] + CO[CH]CCF                      3.844
4-nitrophenyl   COC(Cc1ccc([N+](=O)[O-])cc1)OC  C[O] + CO[CH]Cc1ccc([N+](=O)[O-])cc1  3.845
benzyl          COC(CCc1ccccc1)OC               C[O] + CO[CH]CCc1ccccc1               3.846
isopropenyl     C=C(C)CC(OC)OC                  C=C(C)C[CH]OC + C[O]                  3.851
4-chlorophenyl  COC(Cc1ccc(Cl)cc1)OC            C[O] + CO[CH]Cc1ccc(Cl)cc1            3.854
allyl           C=CCCC(OC)OC                    C=CCC[CH]OC + C[O]                    3.854
4-methylphenyl  COC(Cc1ccc(C)cc1)OC             C[O] + CO[CH]Cc1ccc(C)cc1             3.858
ethyl           CCCC(OC)OC                      CCC[CH]OC + C[O]                      3.858
methyl          CCC(OC)OC                       CC[CH]OC + C[O]                       3.867
cyclopropyl     COC(CC1CC1)OC                   C[O] + CO[CH]CC1CC1                   3.871
propynyl        CC#CCC(OC)OC                    CC#CC[CH]OC + C[O]                    3.877

substituent        molecule               product                          bond dissociation enthalpy (eV)
4-cyanophenyl      N#Cc1ccc(CPC2CCC2)cc1  [CH2]c1ccc(C#N)cc1 + [PH]C1CCC1  2.635
dimethylphosphino  CP(C)CPC1CCC1          [CH2]P(C)C + [PH]C1CCC1          2.967
carboxy            O=C(O)CPC1CCC1         [CH2]C(=O)O + [PH]C1CCC1         3.001
methoxycarbonyl    COC(=O)CPC1CCC1        [CH2]C(=O)OC + [PH]C1CCC1        3.017
hydroxymethyl      OCCPC1CCC1             [CH2]CO + [PH]C1CCC1             3.134
H                  CPC1CCC1               [CH3] + [PH]C1CCC1               3.148
benzyl             c1ccc(CCPC2CCC2)cc1    [CH2]Cc1ccccc1 + [PH]C1CCC1      3.188

substituent                molecule                          product                                   bond dissociation enthalpy (eV)
silyl                      C=COC([SiH3])C=C                  C=[C]C([SiH3])OC=C + [H]                  4.697
aminomethyl                C=COC(C=C)CN                      C=[C]C(CN)OC=C + [H]                      4.710
cyclobutyl                 C=COC(C=C)C1CCC1                  C=[C]C(OC=C)C1CCC1 + [H]                  4.715
carboxymethyl              C=COC(C=C)CC(=O)O                 C=[C]C(CC(=O)O)OC=C + [H]                 4.721
benzyl                     C=COC(C=C)Cc1ccccc1               C=[C]C(Cc1ccccc1)OC=C + [H]               4.723
chloromethyl               C=COC(C=C)CCl                     C=[C]C(CCl)OC=C + [H]                     4.731
bromo                      C=COC(Br)C=C                      C=[C]C(Br)OC=C + [H]                      4.734
propargyl                  C#CCC(C=C)OC=C                    C#CCC([C]=C)OC=C + [H]                    4.744
4-methoxyphenyl            C=COC(C=C)c1ccc(OC)cc1            C=[C]C(OC=C)c1ccc(OC)cc1 + [H]            4.745
4-fluorophenyl             C=COC(C=C)c1ccc(F)cc1             C=[C]C(OC=C)c1ccc(F)cc1 + [H]             4.752
4-(trifluoromethyl)phenyl  C=COC(C=C)c1ccc(C(F)(F)F)cc1      C=[C]C(OC=C)c1ccc(C(F)(F)F)cc1 + [H]      4.756
4-cyanophenyl              C=COC(C=C)c1ccc(C#N)cc1           C=[C]C(OC=C)c1ccc(C#N)cc1 + [H]           4.758
4-nitrophenyl              C=COC(C=C)c1ccc([N+](=O)[O-])cc1  C=[C]C(OC=C)c1ccc([N+](=O)[O-])cc1 + [H]  4.759
2-thienyl                  C=COC(C=C)c1cccs1                 C=[C]C(OC=C)c1cccs1 + [H]                 4.761
hydroxymethyl              C=COC(C=C)CO                      C=[C]C(CO)OC=C + [H]                      4.766
difluoromethyl             C=COC(C=C)C(F)F                   C=[C]C(OC=C)C(F)F + [H]                   4.774
formyl                     C=COC(C=C)C=O                     C=[C]C(C=O)OC=C + [H]                     4.782
hydroxy                    C=COC(O)C=C                       C=[C]C(O)OC=C + [H]                       4.801
cyano                      C=COC(C#N)C=C                     C=[C]C(C#N)OC=C + [H]                     4.829
fluoro                     C=COC(F)C=C                       C=[C]C(F)OC=C + [H]                       4.853